**Calculated conformers (gas phase, atoms numbered as in the SMILES, hydrogens last, ±0.1 kcal/mol)**

CO[C@@H]1CO[C@@H](N(C)C)C1

{"conformer": "1", "shape": "C1-O2-C3-C4 -76°; O5-C6-N7-C8 53°", "delta_e_kcal_per_mol": 0.00}
{"conformer": "2", "shape": "C1-O2-C3-C4 -175°; O5-C6-N7-C8 60°", "delta_e_kcal_per_mol": 0.12}
{"conformer": "3", "shape": "C1-O2-C3-C4 -72°; O5-C6-N7-C8 61°", "delta_e_kcal_per_mol": 0.38}
{"conformer": "4", "shape": "C1-O2-C3-C4 -77°; O5-C6-N7-C8 -55°", "delta_e_kcal_per_mol": 0.80}
{"conformer": "5", "shape": "C1-O2-C3-C4 -175°; O5-C6-N7-C8 -174°", "delta_e_kcal_per_mol": 0.83}

FC(F)[SiH2]CS

{"conformer": "1", "shape": "F1-C2-Si4-C5 -176°; C2-Si4-C5-S6 -63°; Si4-C5-S6-H12 -55°", "delta_e_kcal_per_mol": 0.00}
{"conformer": "2", "shape": "F1-C2-Si4-C5 -60°; C2-Si4-C5-S6 73°; Si4-C5-S6-H12 -51°", "delta_e_kcal_per_mol": 0.52}
{"conformer": "3", "shape": "F1-C2-Si4-C5 173°; C2-Si4-C5-S6 177°; Si4-C5-S6-H12 -54°", "delta_e_kcal_per_mol": 0.77}
{"conformer": "4", "shape": "F1-C2-Si4-C5 -175°; C2-Si4-C5-S6 -68°; Si4-C5-S6-H12 162°", "delta_e_kcal_per_mol": 0.83}
{"conformer": "5", "shape": "F1-C2-Si4-C5 -58°; C2-Si4-C5-S6 180°; Si4-C5-S6-H12 -180°", "delta_e_kcal_per_mol": 1.06}

12
FC(F)[SiH2]CS conformer 1, 0.00 kcal/mol
F 0.204 2.171 -1.779
C -0.316 1.447 -0.740
F -1.661 1.306 -0.982
Si 0.483 -0.284 -0.682
C -0.365 -1.252 0.670
S -0.081 -0.466 2.287
H -0.217 2.049 0.163
H 0.304 -0.894 -2.011
H 1.915 -0.124 -0.365
H -1.444 -1.210 0.516
H -0.077 -2.301 0.698
H 1.256 -0.442 2.224

12
FC(F)[SiH2]CS conformer 2, 0.52 kcal/mol
F 0.785 0.617 -1.861
C 1.433 0.173 -0.735
F 1.831 1.291 -0.045
Si 0.274 -0.863 0.379
C -1.170 0.191 0.909
S -2.363 0.511 -0.425
H 2.338 -0.335 -1.071
H -0.165 -2.045 -0.380
H 1.099 -1.263 1.536
H -1.736 -0.351 1.669
H -0.836 1.124 1.361
H -1.489 0.950 -1.336

12
FC(F)[SiH2]CS conformer 3, 0.77 kcal/mol
F -0.737 -0.828 2.720
C -0.967 -0.796 1.371
F -0.927 -2.095 0.926
Si 0.396 0.213 0.489
C 0.183 0.047 -1.356
S 1.410 1.071 -2.226
H -1.990 -0.445 1.230
H 0.239 1.624 0.891
H 1.695 -0.322 0.921
H 0.397 -0.979 -1.654
H -0.823 0.285 -1.699
H 1.124 2.225 -1.613

12
FC(F)[SiH2]CS conformer 4, 0.83 kcal/mol
F -0.414 -0.148 2.876
C -0.234 -0.573 1.587
F -1.334 -1.326 1.255
Si -0.131 0.924 0.408
C -0.036 0.252 -1.336
S 1.562 -0.583 -1.554
H 0.625 -1.244 1.580
H -1.351 1.725 0.598
H 1.076 1.699 0.747
H -0.847 -0.466 -1.456
H -0.158 1.044 -2.072
H 1.242 -1.303 -2.634

C[P@@](CS(C)(=O)=O)[C@@H]1CC[C@H]1S

{"conformer": "1", "shape": "C1-P2-C3-S4 -84°; P2-C3-S4-C5 -65°; C1-P2-C8-C9 -173°; C10-C11-S12-H27 54°", "delta_e_kcal_per_mol": 0.00}
{"conformer": "2", "shape": "C1-P2-C3-S4 53°; P2-C3-S4-C5 180°; C1-P2-C8-C9 -172°; C10-C11-S12-H27 56°", "delta_e_kcal_per_mol": 0.01}
{"conformer": "3", "shape": "C1-P2-C3-S4 -176°; P2-C3-S4-C5 -167°; C1-P2-C8-C9 67°; C10-C11-S12-H27 72°", "delta_e_kcal_per_mol": 0.20}
{"conformer": "4", "shape": "C1-P2-C3-S4 12°; P2-C3-S4-C5 171°; C1-P2-C8-C9 55°; C10-C11-S12-H27 45°", "delta_e_kcal_per_mol": 0.67}
{"conformer": "5", "shape": "C1-P2-C3-S4 -85°; P2-C3-S4-C5 -67°; C1-P2-C8-C9 -177°; C10-C11-S12-H27 -81°", "delta_e_kcal_per_mol": 0.69}

C[P@@](CS(C)(=O)=O)[C@H]1CC[C@@H]1S

{"conformer": "1", "shape": "C1-P2-C3-S4 35°; P2-C3-S4-C5 166°; C1-P2-C8-C9 82°; C10-C11-S12-H27 -69°", "delta_e_kcal_per_mol": 0.00}
{"conformer": "2", "shape": "C1-P2-C3-S4 -86°; P2-C3-S4-C5 -68°; C1-P2-C8-C9 73°; C10-C11-S12-H27 -55°", "delta_e_kcal_per_mol": 0.93}
{"conformer": "3", "shape": "C1-P2-C3-S4 -174°; P2-C3-S4-C5 62°; C1-P2-C8-C9 161°; C10-C11-S12-H27 -57°", "delta_e_kcal_per_mol": 1.91}
{"conformer": "4", "shape": "C1-P2-C3-S4 68°; P2-C3-S4-C5 -171°; C1-P2-C8-C9 84°; C10-C11-S12-H27 -165°", "delta_e_kcal_per_mol": 2.01}
{"conformer": "5", "shape": "C1-P2-C3-S4 -155°; P2-C3-S4-C5 -164°; C1-P2-C8-C9 90°; C10-C11-S12-H27 -45°", "delta_e_kcal_per_mol": 2.14}

C[P@@](CS(C)(=O)=O)[C@H]1CC[C@H]1S

{"conformer": "1", "shape": "C1-P2-C3-S4 -89°; P2-C3-S4-C5 -67°; C1-P2-C8-C9 75°; C10-C11-S12-H27 -157°", "delta_e_kcal_per_mol": 0.00}
{"conformer": "2", "shape": "C1-P2-C3-S4 65°; P2-C3-S4-C5 -174°; C1-P2-C8-C9 82°; C10-C11-S12-H27 51°", "delta_e_kcal_per_mol": 0.50}
{"conformer": "3", "shape": "C1-P2-C3-S4 -95°; P2-C3-S4-C5 177°; C1-P2-C8-C9 76°; C10-C11-S12-H27 56°", "delta_e_kcal_per_mol": 0.60}
{"conformer": "4", "shape": "C1-P2-C3-S4 -171°; P2-C3-S4-C5 64°; C1-P2-C8-C9 -34°; C10-C11-S12-H27 179°", "delta_e_kcal_per_mol": 1.34}
{"conformer": "5", "shape": "C1-P2-C3-S4 57°; P2-C3-S4-C5 -178°; C1-P2-C8-C9 83°; C10-C11-S12-H27 -81°", "delta_e_kcal_per_mol": 1.41}

CO/C(=N/c1nnno1)c1cc(C=O)ccc1F

{"conformer": "1", "shape": "C1-O2-C3-N4 3°; C3-N4-C5-N6 47°; O2-C3-C10-C11 42°; C11-C12-C13-O14 -180°", "delta_e_kcal_per_mol": 0.00}
{"conformer": "2", "shape": "C1-O2-C3-N4 3°; C3-N4-C5-N6 45°; O2-C3-C10-C11 44°; C11-C12-C13-O14 -1°", "delta_e_kcal_per_mol": 0.05}
{"conformer": "3", "shape": "C1-O2-C3-N4 -5°; C3-N4-C5-N6 -50°; O2-C3-C10-C11 120°; C11-C12-C13-O14 -2°", "delta_e_kcal_per_mol": 1.39}
{"conformer": "4", "shape": "C1-O2-C3-N4 2°; C3-N4-C5-N6 -143°; O2-C3-C10-C11 41°; C11-C12-C13-O14 -179°", "delta_e_kcal_per_mol": 1.80}